Calculated enthalpies of homolysis (isolated molecules, 298.15 K, machine-learned potential, ±0.5 kcal/mol)

C=CCC(CN)OC:

bond	radicals formed	enthalpy of homolysis (kcal/mol)
C-H	[CH]=CCC(CN)OC + hydrogen atom ([H])	111.0
C-H	C=[C]CC(CN)OC + hydrogen atom ([H])	107.8
N-H	C=CCC(C[NH])OC + hydrogen atom ([H])	100.3
C-C	vinyl radical ([CH]=C) + [CH2]C(CN)OC	100.1
C-H	C=CC[C](CN)OC + hydrogen atom ([H])	95.8
C-H	[CH2]OC(CN)CC=C + hydrogen atom ([H])	95.1
C-H	C=CCC([CH]N)OC + hydrogen atom ([H])	90.7
C-O	C=CC[CH]CN + methoxy radical (C[O])	87.2
C-N	[CH2]C(CC=C)OC + amino radical ([NH2])	86.4
C-H	C=C[CH]C(CN)OC + hydrogen atom ([H])	85.1
C-O	C=CCC([O])CN + methyl radical ([CH3])	83.0
C-C	C=CC[CH]OC + [CH2]N	79.2
C-C	allyl radical ([CH2]C=C) + CO[CH]CN	71.2

C=CCCC(CN)CN:

bond	radicals formed	enthalpy of homolysis (kcal/mol)
C-H	[CH]=CCCC(CN)CN + hydrogen atom ([H])	111.1
C-H	C=[C]CCC(CN)CN + hydrogen atom ([H])	107.7
N-H	C=CCCC(C[NH])CN + hydrogen atom ([H])	100.0
C-C	vinyl radical ([CH]=C) + [CH2]CC(CN)CN	99.5
C-H	C=CC[CH]C(CN)CN + hydrogen atom ([H])	98.7
C-H	C=CCC[C](CN)CN + hydrogen atom ([H])	96.9
C-H	C=CCCC([CH]N)CN + hydrogen atom ([H])	90.7
C-C	[CH2]CC=C + NC[CH]CN	88.1
C-N	[CH2]C(CN)CCC=C + amino radical ([NH2])	85.5
C-H	C=C[CH]CC(CN)CN + hydrogen atom ([H])	84.2
C-C	C=CCC[CH]CN + [CH2]N	80.9
C-C	allyl radical ([CH2]C=C) + [CH2]C(CN)CN	73.7

C=CCCC(F)CN:

bond	radicals formed	enthalpy of homolysis (kcal/mol)
C-F	C=CCC[CH]CN + fluorine atom ([F])	116.2
C-H	[CH]=CCCC(F)CN + hydrogen atom ([H])	111.4
C-H	C=[C]CCC(F)CN + hydrogen atom ([H])	107.6
N-H	C=CCCC(F)C[NH] + hydrogen atom ([H])	101.0
C-C	vinyl radical ([CH]=C) + [CH2]CC(F)CN	100.6
C-H	C=CC[CH]C(F)CN + hydrogen atom ([H])	100.4
C-H	C=CCC[C](F)CN + hydrogen atom ([H])	99.3
C-C	[CH2]CC=C + NC[CH]F	92.3
C-H	C=CCCC(F)[CH]N + hydrogen atom ([H])	91.7
C-N	[CH2]C(F)CCC=C + amino radical ([NH2])	87.2
C-H	C=C[CH]CC(F)CN + hydrogen atom ([H])	86.0
C-C	C=CCC[CH]F + [CH2]N	85.2
C-C	allyl radical ([CH2]C=C) + [CH2]C(F)CN	75.9

CC#CC(C)CN:

bond	radicals formed	enthalpy of homolysis (kcal/mol)
C-C	methyl radical ([CH3]) + [C]#CC(C)CN	124.9
C-C	[C]#CC + C[CH]CN	124.2
C-H	[CH2]C(C#CC)CN + hydrogen atom ([H])	102.4
N-H	CC#CC(C)C[NH] + hydrogen atom ([H])	100.1
C-H	CC#CC(C)[CH]N + hydrogen atom ([H])	92.8
C-H	[CH2]C#CC(C)CN + hydrogen atom ([H])	90.9
C-N	[CH2]C(C)C#CC + amino radical ([NH2])	87.8
C-H	CC#C[C](C)CN + hydrogen atom ([H])	87.4
C-C	CC#C[CH]CN + methyl radical ([CH3])	79.1
C-C	CC#C[CH]C + [CH2]N	71.3

CC#CCC(Br)CN:

bond	radicals formed	enthalpy of homolysis (kcal/mol)
C-C	methyl radical ([CH3]) + [C]#CCC(Br)CN	125.6
C-C	[C]#CC + [CH2]C(Br)CN	122.2
N-H	CC#CCC(Br)C[NH] + hydrogen atom ([H])	101.3
C-H	CC#CC[C](Br)CN + hydrogen atom ([H])	98.5
C-H	[CH2]C#CCC(Br)CN + hydrogen atom ([H])	91.2
C-H	CC#C[CH]C(Br)CN + hydrogen atom ([H])	88.0
C-H	CC#CCC(Br)[CH]N + hydrogen atom ([H])	87.7
C-N	[CH2]C(Br)CC#CC + amino radical ([NH2])	85.1
C-C	CC#CC[CH]Br + [CH2]N	84.3
C-C	[CH2]C#CC + NC[CH]Br	78.4
C-Br	CC#CC[CH]CN + bromine atom ([Br])	72.8

CC(=O)C(C)CN:

bond	radicals formed	enthalpy of homolysis (kcal/mol)
C-H	[CH2]C(CN)C(C)=O + hydrogen atom ([H])	101.0
N-H	CC(=O)C(C)C[NH] + hydrogen atom ([H])	100.6
C-H	[CH2]C(=O)C(C)CN + hydrogen atom ([H])	96.9
C-H	CC(=O)C(C)[CH]N + hydrogen atom ([H])	92.1
C-H	C[C](CN)C(C)=O + hydrogen atom ([H])	90.3
C-N	[CH2]C(C)C(C)=O + amino radical ([NH2])	87.6
C-C	methyl radical ([CH3]) + CC([C]=O)CN	84.6
C-C	acetyl radical (C[C]=O) + C[CH]CN	83.4
C-C	CC(=O)[CH]CN + methyl radical ([CH3])	82.2
C-C	C[CH]C(C)=O + [CH2]N	73.7